Geometry, calculated (isolated molecules, Å, at the energy minimum)

CO[C@H]1C[C@H]1/C=N\O, C5H9NO2

Rotational constants (GHz): 3.468, 1.318, 1.090

17
CO[C@H]1C[C@H]1/C=N\O C5H9NO2
C -2.002 -0.883 -0.737
O -1.586 0.469 -0.649
C -0.271 0.621 -1.059
C 0.460 1.777 -0.501
C 0.846 0.370 -0.060
C 0.479 -0.036 1.300
N 1.127 -0.819 2.075
O 2.304 -1.289 1.460
H -3.043 -0.915 -0.433
H -1.406 -1.520 -0.080
H -1.913 -1.250 -1.763
H -0.077 0.319 -2.083
H 1.153 2.314 -1.129
H -0.081 2.371 0.221
H 1.766 -0.038 -0.444
H -0.438 0.346 1.730
H 2.681 -1.837 2.151

CO[C@H]1C[C@@H]1/C=N/O, C5H9NO2

Rotational constants (GHz): 4.875, 0.992, 0.900

17
CO[C@H]1C[C@@H]1/C=N/O C5H9NO2
C 0.671 -1.727 -1.924
O -0.542 -1.020 -1.754
C -0.397 0.025 -0.858
C -1.611 0.457 -0.133
C -0.525 -0.270 0.629
C 0.339 0.452 1.574
N 0.305 1.725 1.639
O 1.268 2.193 2.549
H 0.482 -2.519 -2.642
H 1.456 -1.070 -2.308
H 1.005 -2.161 -0.979
H 0.339 0.777 -1.128
H -2.509 -0.106 -0.331
H -1.730 1.508 0.076
H -0.718 -1.306 0.868
H 1.042 -0.103 2.190
H 1.127 3.142 2.530

CO[C@H]1C[C@H]1COc1cnc(N)nc1, C9H13N3O2

Rotational constants (GHz): 1.833, 0.299, 0.286

27
CO[C@H]1C[C@H]1COc1cnc(N)nc1 C9H13N3O2
C -1.460 -1.916 1.824
O -2.307 -1.874 0.686
C -1.784 -2.613 -0.366
C -2.290 -2.263 -1.719
C -0.858 -1.940 -1.348
C -0.505 -0.504 -1.159
O 0.675 -0.440 -0.361
C 1.140 0.807 -0.081
C 0.560 2.007 -0.461
N 1.094 3.188 -0.129
C 2.215 3.157 0.586
N 2.805 4.360 0.884
N 2.851 2.055 1.017
C 2.307 0.898 0.677
H -1.925 -1.297 2.586
H -1.368 -2.938 2.198
H -0.467 -1.529 1.586
H -1.594 -3.656 -0.136
H -2.477 -3.053 -2.429
H -2.978 -1.430 -1.755
H -0.082 -2.551 -1.789
H -1.324 0.016 -0.654
H -0.317 -0.018 -2.121
H -0.352 2.046 -1.040
H 3.445 4.337 1.657
H 2.195 5.156 0.836
H 2.801 -0.006 1.012

CO[C@H]1C[C@@H]1COc1cnc(N)nc1, C9H13N3O2

Rotational constants (GHz): 2.059, 0.265, 0.240

27
CO[C@H]1C[C@@H]1COc1cnc(N)nc1 C9H13N3O2
C 0.296 3.875 -0.672
O -1.110 3.783 -0.532
C -1.475 2.582 0.057
C -2.819 2.052 -0.291
C -1.576 1.361 -0.809
C -1.199 0.031 -0.253
O 0.212 -0.112 -0.379
C 0.733 -1.304 0.017
C 0.044 -2.345 0.622
N 0.652 -3.483 0.978
C 1.953 -3.571 0.720
N 2.575 -4.757 1.017
N 2.718 -2.621 0.157
C 2.098 -1.504 -0.187
H 0.509 4.832 -1.137
H 0.680 3.065 -1.296
H 0.788 3.829 0.303
H -1.110 2.442 1.071
H -3.392 1.564 0.484
H -3.390 2.624 -1.005
H -1.352 1.515 -1.856
H -1.487 -0.033 0.803
H -1.697 -0.780 -0.792
H -1.013 -2.286 0.837
H 2.097 -5.337 1.683
H 3.574 -4.707 1.102
H 2.691 -0.720 -0.642

CO[C@H]1C[C@H]1OCc1ccccc1, C11H14O2

Rotational constants (GHz): 1.910, 0.399, 0.374

27
CO[C@H]1C[C@H]1OCc1ccccc1 C11H14O2
C -2.560 3.212 0.252
O -1.507 2.282 0.095
C -1.944 0.978 0.279
C -2.688 0.296 -0.845
C -1.277 -0.090 -0.534
O -0.330 0.277 -1.482
C 0.923 0.602 -0.889
C 1.579 -0.582 -0.228
C 2.045 -0.501 1.080
C 2.660 -1.595 1.684
C 2.803 -2.785 0.983
C 2.330 -2.877 -0.324
C 1.725 -1.782 -0.926
H -2.137 4.201 0.106
H -3.347 3.038 -0.485
H -2.994 3.148 1.253
H -2.228 0.735 1.299
H -2.799 0.883 -1.745
H -3.488 -0.391 -0.617
H -1.093 -1.039 -0.043
H 0.792 1.413 -0.170
H 1.535 0.964 -1.714
H 1.922 0.423 1.631
H 3.018 -1.518 2.701
H 3.274 -3.637 1.451
H 2.437 -3.803 -0.873
H 1.350 -1.852 -1.939